Relaxed molecules, calculated positions (Å). Atoms in the order of the SMILES, hydrogens last

O=N[C@H](CF)CCF

atom x y z
O1 -2.072 -0.896 1.102
N2 -1.132 -1.228 0.424
C3 -0.527 -0.108 -0.352
C4 -0.426 -0.567 -1.785
F5 -1.694 -0.723 -2.314
C6 0.863 0.123 0.234
C7 0.823 0.808 1.580
F8 0.296 2.083 1.430
H9 -1.158 0.776 -0.261
H10 0.102 0.174 -2.382
H11 0.085 -1.528 -1.847
H12 1.375 -0.836 0.341
H13 1.446 0.736 -0.454
H14 1.826 0.911 1.993
H15 0.195 0.275 2.293

Bonds of each atom but hydrogen, with their lengths:
O1: N2 1.206
N2: O1 1.206, C3 1.491
C3: N2 1.491, C4 1.508, C6 1.526, H9 1.090
C4: C3 1.508, F5 1.383, H10 1.088, H11 1.090
F5: C4 1.383
C6: C3 1.526, C7 1.511, H12 1.092, H13 1.090
C7: C6 1.511, F8 1.388, H14 1.090, H15 1.089
F8: C7 1.388

Angles: O1–N2–C3 114°, N2–C3–C4 107°, N2–C3–C6 106°, C4–C3–C6 110°, C3–C4–F5 110°, C3–C6–C7 113°, C6–C7–F8 109°

CC(C)(C)C=C=CC(F)F

atom x y z
C1 0.726 -0.279 2.112
C2 0.965 0.125 0.656
C3 0.373 1.504 0.398
C4 2.469 0.143 0.375
C5 0.331 -0.923 -0.234
C6 -0.594 -0.699 -1.127
C7 -1.542 -0.465 -2.000
C8 -2.978 -0.539 -1.613
F9 -3.633 -1.434 -2.402
F10 -3.583 0.663 -1.821
H11 1.125 -1.274 2.314
H12 -0.339 -0.285 2.344
H13 1.220 0.426 2.783
H14 -0.700 1.514 0.589
H15 0.536 1.814 -0.634
H16 0.845 2.237 1.055
H17 2.966 0.855 1.034
H18 2.666 0.433 -0.657
H19 2.910 -0.840 0.544
H20 0.691 -1.941 -0.113
H21 -1.327 -0.212 -3.031
H22 -3.126 -0.823 -0.574

Bonds of each atom but hydrogen, with their lengths:
C1: C2 1.530, H11 1.091, H12 1.090, H13 1.091
C2: C1 1.530, C3 1.523, C4 1.530, C5 1.514
C3: C2 1.523, H14 1.090, H15 1.090, H16 1.092
C4: C2 1.530, H17 1.090, H18 1.090, H19 1.091
C5: C2 1.514, C6 1.305, H20 1.087
C6: C5 1.305, C7 1.310
C7: C6 1.310, C8 1.489, H21 1.083
C8: C7 1.489, F9 1.361, F10 1.362, H22 1.087
F9: C8 1.361
F10: C8 1.362

Angles: C1–C2–C3 110°, C1–C2–C4 109°, C1–C2–C5 108°, C3–C2–C4 110°, C3–C2–C5 111°, C4–C2–C5 108°, C2–C5–C6 125°, C5–C6–C7 179°, C6–C7–C8 121°, C7–C8–F9 110°, C7–C8–F10 110°, F9–C8–F10 106°